Vibrations, computed (gas phase, harmonic)

**CO/N=C(/OCCCc1ncon1)c1nnnn1C#N, C9H10N8O3**

Vibrational wavenumbers, cm⁻¹: 24, 38, 55, 63, 79, 83, 108, 130, 140, 149, 157, 169, 195, 242, 256, 303, 332, 345, 357, 376, 394, 479, 497, 544, 584, 606, 630, 661, 693, 698, 746, 760, 767, 820, 889, 909, 934, 946, 967, 976, 978, 1000, 1044, 1059, 1075, 1094, 1115, 1124, 1157, 1186, 1213, 1214, 1243, 1256, 1300, 1309, 1340, 1343, 1365, 1389, 1404, 1429, 1457, 1468, 1483, 1490, 1491, 1514, 1518, 1526, 1569, 1602, 1696, 2322, 3042, 3055, 3066, 3080, 3103, 3120, 3124, 3136, 3162, 3269
Zero-point energy: 568 kJ/mol
Entropy at 298.15 K (vibrations below 60 cm^-1 counted as 60): 578.3 J/(mol K)
Rotational constants (GHz): 0.477, 0.279, 0.262

**CO/N=C(\OCCCc1ncon1)c1nnnn1C#N, C9H10N8O3**

Vibrational wavenumbers, cm⁻¹: 8, 17, 43, 59, 63, 84, 101, 118, 138, 154, 166, 174, 190, 215, 253, 314, 338, 360, 372, 377, 435, 450, 478, 500, 568, 629, 630, 649, 663, 698, 732, 745, 848, 869, 904, 913, 920, 923, 968, 976, 978, 996, 1020, 1059, 1091, 1098, 1105, 1110, 1164, 1185, 1202, 1226, 1235, 1267, 1304, 1316, 1329, 1345, 1357, 1388, 1407, 1425, 1454, 1472, 1479, 1484, 1490, 1512, 1516, 1530, 1590, 1606, 1687, 2320, 3052, 3053, 3059, 3091, 3102, 3115, 3137, 3167, 3168, 3266
Zero-point energy: 568 kJ/mol
Entropy at 298.15 K (vibrations below 60 cm^-1 counted as 60): 581.1 J/(mol K)
Rotational constants (GHz): 0.431, 0.365, 0.241

**CO/N=C(\SC)c1[nH]c(C)nc1OC(=O)OC, C9H13N3O4S**

Vibrational wavenumbers, cm⁻¹: 23, 44, 46, 66, 80, 88, 99, 116, 126, 142, 165, 168, 183, 184, 224, 237, 245, 282, 304, 321, 372, 398, 407, 425, 549, 570, 598, 677, 687, 699, 716, 729, 762, 783, 804, 908, 969, 986, 1003, 1007, 1027, 1049, 1067, 1103, 1123, 1183, 1190, 1213, 1221, 1232, 1272, 1304, 1347, 1349, 1413, 1447, 1465, 1467, 1471, 1484, 1491, 1493, 1497, 1500, 1509, 1516, 1517, 1562, 1581, 1643, 1817, 3039, 3049, 3056, 3065, 3114, 3117, 3147, 3148, 3156, 3162, 3178, 3182, 3653
Zero-point energy: 603 kJ/mol
Entropy at 298.15 K (vibrations below 60 cm^-1 counted as 60): 593.0 J/(mol K)
Rotational constants (GHz): 0.452, 0.398, 0.230

**CO/N=C(/SC)c1cc([C@@](O)(CO)c2ccccn2)no1, C13H15N3O4S**

Vibrational wavenumbers, cm⁻¹: 12, 23, 46, 69, 72, 75, 84, 102, 134, 150, 158, 170, 187, 206, 208, 246, 258, 301, 304, 333, 352, 368, 401, 410, 422, 445, 462, 502, 538, 547, 593, 636, 642, 668, 705, 723, 737, 744, 767, 798, 851, 893, 911, 914, 948, 959, 974, 982, 985, 997, 1018, 1020, 1040, 1054, 1067, 1084, 1106, 1114, 1124, 1167, 1174, 1184, 1189, 1218, 1231, 1266, 1271, 1296, 1329, 1359, 1379, 1422, 1434, 1463, 1464, 1467, 1478, 1481, 1489, 1495, 1503, 1515, 1516, 1594, 1622, 1625, 1646, 3032, 3042, 3059, 3122, 3130, 3157, 3159, 3160, 3185, 3195, 3210, 3217, 3339, 3572, 3806
Zero-point energy: 726 kJ/mol
Entropy at 298.15 K (vibrations below 60 cm^-1 counted as 60): 624.1 J/(mol K)
Rotational constants (GHz): 0.506, 0.140, 0.136

**CO/N=C(/c1nnon1)N(NCOc1ccccc1)C(=O)O, C11H12N6O5**

Vibrational wavenumbers, cm⁻¹: 8, 32, 45, 53, 60, 70, 78, 86, 104, 124, 142, 182, 196, 221, 245, 281, 304, 342, 375, 384, 410, 416, 431, 471, 514, 538, 545, 616, 625, 636, 654, 664, 694, 704, 723, 757, 763, 767, 769, 791, 835, 897, 906, 913, 961, 981, 1002, 1008, 1015, 1041, 1045, 1052, 1066, 1079, 1105, 1134, 1172, 1175, 1182, 1184, 1195, 1229, 1248, 1262, 1267, 1318, 1344, 1358, 1373, 1410, 1437, 1470, 1491, 1492, 1496, 1506, 1512, 1531, 1536, 1579, 1638, 1650, 1651, 1857, 3056, 3073, 3142, 3156, 3173, 3188, 3194, 3203, 3208, 3216, 3479, 3641
Zero-point energy: 659 kJ/mol
Entropy at 298.15 K (vibrations below 60 cm^-1 counted as 60): 611.1 J/(mol K)
Rotational constants (GHz): 0.459, 0.230, 0.218

**CO/N=C/[C@@]1(N[C@@H](NN)Sc2ccccc2)C[C@H]1Cl, C12H17ClN4OS**

Vibrational wavenumbers, cm⁻¹: 13, 26, 41, 46, 60, 76, 92, 96, 136, 157, 164, 186, 206, 218, 246, 269, 272, 306, 338, 361, 366, 404, 412, 415, 459, 491, 518, 535, 576, 592, 623, 690, 707, 711, 724, 763, 799, 844, 852, 862, 912, 937, 950, 960, 968, 972, 990, 993, 1009, 1017, 1045, 1058, 1070, 1095, 1104, 1112, 1117, 1125, 1174, 1178, 1184, 1190, 1200, 1216, 1256, 1286, 1293, 1305, 1314, 1347, 1349, 1369, 1386, 1468, 1472, 1475, 1490, 1495, 1499, 1514, 1517, 1621, 1632, 1674, 1677, 3034, 3038, 3114, 3139, 3156, 3156, 3182, 3187, 3195, 3202, 3210, 3215, 3262, 3414, 3504, 3528, 3559
Zero-point energy: 758 kJ/mol
Entropy at 298.15 K (vibrations below 60 cm^-1 counted as 60): 611.5 J/(mol K)
Rotational constants (GHz): 0.406, 0.185, 0.160